Calculated bonds broken and formed (gas phase, 298.15 K, bond dissociation enthalpies in kcal/mol, from a machine-learned potential, ±0.5 kcal/mol):

CC(=O)c1nc(C)co1 + hydrogen chloride, Cl -> Cc1coc(Cl)n1 + acetaldehyde, CC=O; broken C-C in CC(=O)c1nc(C)co1 103.0, Cl-H in hydrogen chloride, Cl 103.0; formed C-Cl in Cc1coc(Cl)n1 99.4, C-H in acetaldehyde, CC=O 89.1; ΔH 206.0 - 188.5 = 17.5 kcal/mol